Calculated isomers (gas phase, 298.15 K, from a machine-learned potential, ±0.19 kcal/mol)

C8H12O4

isomer	relative enthalpy (kcal/mol)
OC[C@H](O)[C@H](O)Cc1ccco1	1.1
OC[C@H](O)[C@@H](O)Cc1ccco1	0.0

C4H12N2OSi

isomer	relative enthalpy (kcal/mol)
CN(C)/C(C[SiH3])=N\O	5.1
CN(C)/C(C[SiH3])=N/O	0.0

C6H12N2O

isomer	relative enthalpy (kcal/mol)
CN(C)/C=C\C=N/CO	6.9
CN(C)/C=C\C=N\CO	5.5
CN(C)/C=C/C=N\CO	1.3
CN(C)/C=C/C=N/CO	0.0